Calculated bonds broken and formed (gas phase, 298.15 K, bond dissociation enthalpies in kcal/mol, ±0.6 kcal/mol)

CC(=O)ON1CCC(C#N)CC1 + hydrogen sulfide, S → CC(=O)OS + N#CC1CCNCC1; broken O-N in CC(=O)ON1CCC(C#N)CC1 55.1, S-H in hydrogen sulfide, S 90.9; formed O-S in CC(=O)OS 61.0, N-H in N#CC1CCNCC1 95.9; ΔH 146.0 - 156.9 = -10.9 kcal/mol